# Computed deprotonation enthalpies (isolated molecules, 298.15 K, from a machine-learned potential, ±2 kJ/mol)

## COc1ccc(C(Cl)COC(C)=O)cc1

ion formed	atom	deprotonation enthalpy (kJ/mol)
[CH2-]C(=O)OCC(Cl)c1ccc(OC)cc1	C	1519.7

## COc1ccc(CC(Cl)C=O)cc1

ion formed	atom	deprotonation enthalpy (kJ/mol)
COc1ccc(C[C-](Cl)C=O)cc1	C	1464.5

## CP(C)CC(Cl)CC(=O)O

ion formed	atom	deprotonation enthalpy (kJ/mol)
CP(C)CC(Cl)CC(=O)[O-]	O	1401.3

## CP(C)CC(Cl)CN

ion formed	atom	deprotonation enthalpy (kJ/mol)
CP(C)CC(Cl)C[NH-]	N	1599.0

## CS(=O)(=O)C(Cl)CBr

ion formed	atom	deprotonation enthalpy (kJ/mol)
[CH2-]S(=O)(=O)C(Cl)CBr	C	1472.2